# Bond lengths and angles (calculated, isolated molecules, atoms numbered as in the SMILES, hydrogens last)

## FC/C=N\CC1CCC1

| bond | length (Å) |
| --- | --- |
| F1-C2 | 1.383 |
| C2-C3 | 1.508 |
| C3=N4 | 1.267 |
| N4-C5 | 1.455 |
| C5-C6 | 1.512 |
| C6-C7 | 1.544 |
| C7-C8 | 1.545 |
| C8-C9 | 1.545 |
| C9-C6 | 1.545 |
| C2-H10 | 1.090 |
| C2-H11 | 1.090 |
| C3-H12 | 1.088 |
| C5-H13 | 1.092 |
| C5-H14 | 1.097 |
| C6-H15 | 1.090 |
| C7-H16 | 1.091 |
| C7-H17 | 1.087 |
| C8-H18 | 1.087 |
| C8-H19 | 1.089 |
| C9-H20 | 1.092 |
| C9-H21 | 1.087 |

| angle | value (degrees) |
| --- | --- |
| F1-C2-C3 | 108.3 |
| C2-C3-N4 | 127.8 |
| C3-N4-C5 | 119.1 |
| N4-C5-C6 | 109.4 |
| C5-C6-C7 | 118.6 |
| C5-C6-C9 | 118.6 |
| C7-C6-C9 | 88.2 |
| C6-C7-C8 | 88.1 |
| C7-C8-C9 | 88.2 |
| C8-C9-C6 | 88.0 |

## FCC/N=C/OC(F)(F)F

| bond | length (Å) |
| --- | --- |
| F1-C2 | 1.387 |
| C2-C3 | 1.508 |
| C3-N4 | 1.450 |
| N4=C5 | 1.251 |
| C5-O6 | 1.371 |
| O6-C7 | 1.365 |
| C7-F8 | 1.324 |
| C7-F9 | 1.322 |
| C7-F10 | 1.323 |
| C2-H11 | 1.088 |
| C2-H12 | 1.089 |
| C3-H13 | 1.090 |
| C3-H14 | 1.095 |
| C5-H15 | 1.087 |

| angle | value (degrees) |
| --- | --- |
| F1-C2-C3 | 109.2 |
| C2-C3-N4 | 110.0 |
| C3-N4-C5 | 116.3 |
| N4-C5-O6 | 123.9 |
| C5-O6-C7 | 119.2 |
| O6-C7-F8 | 112.3 |
| O6-C7-F9 | 106.3 |
| O6-C7-F10 | 112.5 |
| F8-C7-F9 | 108.4 |
| F8-C7-F10 | 108.8 |
| F9-C7-F10 | 108.4 |

## FCC/N=C/c1ccccc1

| bond | length (Å) |
| --- | --- |
| F1-C2 | 1.388 |
| C2-C3 | 1.508 |
| C3-N4 | 1.447 |
| N4=C5 | 1.271 |
| C5-C6 | 1.469 |
| C6:C7 | 1.394 |
| C7:C8 | 1.391 |
| C8:C9 | 1.389 |
| C9:C10 | 1.395 |
| C10:C11 | 1.386 |
| C11:C6 | 1.397 |
| C2-H12 | 1.089 |
| C2-H13 | 1.089 |
| C3-H14 | 1.097 |
| C3-H15 | 1.092 |
| C5-H16 | 1.096 |
| C7-H17 | 1.083 |
| C8-H18 | 1.081 |
| C9-H19 | 1.081 |
| C10-H20 | 1.081 |
| C11-H21 | 1.080 |

| angle | value (degrees) |
| --- | --- |
| F1-C2-C3 | 109.5 |
| C2-C3-N4 | 110.1 |
| C3-N4-C5 | 116.8 |
| N4-C5-C6 | 122.7 |
| C5-C6-C7 | 119.0 |
| C5-C6-C11 | 121.4 |
| C7-C6-C11 | 119.5 |
| C6-C7-C8 | 120.5 |
| C7-C8-C9 | 119.8 |
| C8-C9-C10 | 120.0 |
| C9-C10-C11 | 120.3 |
| C10-C11-C6 | 120.0 |

## FCC/N=C\c1ccccc1

| bond | length (Å) |
| --- | --- |
| F1-C2 | 1.391 |
| C2-C3 | 1.508 |
| C3-N4 | 1.451 |
| N4=C5 | 1.273 |
| C5-C6 | 1.486 |
| C6:C7 | 1.396 |
| C7:C8 | 1.390 |
| C8:C9 | 1.391 |
| C9:C10 | 1.391 |
| C10:C11 | 1.389 |
| C11:C6 | 1.396 |
| C2-H12 | 1.089 |
| C2-H13 | 1.088 |
| C3-H14 | 1.092 |
| C3-H15 | 1.092 |
| C5-H16 | 1.089 |
| C7-H17 | 1.080 |
| C8-H18 | 1.081 |
| C9-H19 | 1.081 |
| C10-H20 | 1.081 |
| C11-H21 | 1.082 |

| angle | value (degrees) |
| --- | --- |
| F1-C2-C3 | 110.1 |
| C2-C3-N4 | 110.1 |
| C3-N4-C5 | 120.7 |
| N4-C5-C6 | 129.7 |
| C5-C6-C7 | 122.6 |
| C5-C6-C11 | 118.1 |
| C7-C6-C11 | 119.2 |
| C6-C7-C8 | 120.1 |
| C7-C8-C9 | 120.4 |
| C8-C9-C10 | 119.8 |
| C9-C10-C11 | 119.9 |
| C10-C11-C6 | 120.6 |

## FC/N=C/Oc1ccccc1

| bond | length (Å) |
| --- | --- |
| F1-C2 | 1.393 |
| C2-N3 | 1.419 |
| N3=C4 | 1.258 |
| C4-O5 | 1.350 |
| O5-C6 | 1.394 |
| C6:C7 | 1.384 |
| C7:C8 | 1.391 |
| C8:C9 | 1.390 |
| C9:C10 | 1.391 |
| C10:C11 | 1.389 |
| C11:C6 | 1.385 |
| C2-H12 | 1.088 |
| C2-H13 | 1.088 |
| C4-H14 | 1.083 |
| C7-H15 | 1.080 |
| C8-H16 | 1.081 |
| C9-H17 | 1.080 |
| C10-H18 | 1.081 |
| C11-H19 | 1.080 |

| angle | value (degrees) |
| --- | --- |
| F1-C2-N3 | 114.1 |
| C2-N3-C4 | 119.2 |
| N3-C4-O5 | 123.1 |
| C4-O5-C6 | 117.0 |
| O5-C6-C7 | 118.6 |
| O5-C6-C11 | 119.6 |
| C7-C6-C11 | 121.7 |
| C6-C7-C8 | 118.9 |
| C7-C8-C9 | 120.2 |
| C8-C9-C10 | 119.9 |
| C9-C10-C11 | 120.3 |
| C10-C11-C6 | 118.9 |

## FC/N=C\[SiH3]

| bond | length (Å) |
| --- | --- |
| F1-C2 | 1.398 |
| C2-N3 | 1.416 |
| N3=C4 | 1.277 |
| C4-Si5 | 1.901 |
| C2-H6 | 1.088 |
| C2-H7 | 1.088 |
| C4-H8 | 1.091 |
| Si5-H9 | 1.471 |
| Si5-H10 | 1.478 |
| Si5-H11 | 1.471 |

| angle | value (degrees) |
| --- | --- |
| F1-C2-N3 | 114.5 |
| C2-N3-C4 | 121.5 |
| N3-C4-Si5 | 131.1 |